Geometry (computed, isolated molecules, Å, at the energy minimum)

29
C11H17N
C -1.01 0.90 0.40
H 1.48 -0.30 -2.60
H -0.87 -2.55 -0.01
C -1.49 1.48 1.71
H -1.07 1.01 2.59
H -3.44 1.79 2.76
H 3.18 -2.71 -0.39
H 1.44 -1.89 0.77
H -0.07 -1.14 -2.46
H 3.44 -1.23 -1.33
H -1.51 1.47 -0.39
C 1.01 -1.29 -2.48
C 0.96 -1.34 -0.05
C -2.92 1.95 1.82
H -3.53 1.87 0.94
C 1.35 0.11 0.08
C -1.79 2.95 1.81
H 1.26 -1.90 -3.35
C 2.87 -2.17 -1.28
C 0.47 1.10 0.25
H 0.83 2.13 0.32
N 1.44 -1.98 -1.28
H 2.40 0.35 0.00
C -1.39 -0.54 0.27
H -2.45 -0.76 0.35
H -1.55 3.46 2.73
C -0.52 -1.53 0.08
H -1.66 3.54 0.91
H 3.15 -2.76 -2.15

Structure: CN(C)[C@H]1C=C[C@H](C2CC2)C=C1

27
C10H15NO
C -0.43 1.39 -0.87
H -1.79 -1.66 0.52
C -1.04 -2.45 0.52
N 0.09 -2.06 1.34
H 1.74 -1.32 -0.84
H 1.07 2.98 -0.57
O 0.19 3.19 -2.48
H -0.70 0.27 2.42
H -0.38 4.89 -1.34
H -1.73 3.71 -1.72
C -0.67 3.87 -1.56
C 1.02 -0.60 -0.46
C -0.83 1.26 0.57
H 0.69 -4.01 1.73
H 1.50 -3.31 0.33
H -1.32 1.33 -1.50
C -0.36 0.32 1.39
H -1.50 -3.34 0.95
H 1.94 -2.79 1.96
C 1.11 -3.09 1.33
H 1.52 -0.62 1.60
C 0.62 -0.73 0.98
H 0.87 0.36 -2.32
H -0.77 -2.66 -0.52
H -1.55 1.99 0.94
C 0.16 2.76 -1.12
C 0.54 0.33 -1.29

Structure: CN(C)[C@H]1C=C[C@H]([C@@H]2CO2)C=C1

24
C9H13NO
O -1.56 -2.74 -2.77
H 0.76 -1.32 1.44
H -0.03 -0.80 2.94
C 0.00 -0.64 1.87
H 1.37 -0.92 -2.37
C 0.18 1.12 0.19
H 2.15 0.41 -0.53
H -0.95 -0.34 -3.17
H 0.47 2.18 0.15
C -1.18 -2.00 -1.90
C 1.08 0.35 -0.73
H -1.96 1.62 0.35
C 1.57 1.13 2.18
H -0.97 -0.91 1.45
H 1.53 0.99 3.26
C -0.80 -0.55 -2.11
N 0.29 0.76 1.61
H -2.74 0.32 -1.52
C -1.69 0.32 -1.27
C 0.65 -0.39 -1.75
C -1.26 1.04 -0.24
H 1.77 2.19 1.98
H 2.41 0.54 1.79
H -1.09 -2.35 -0.85

Structure: CN(C)[C@H]1C=C[C@@H](C=O)C=C1